Computed effects of one substituent (isolated molecules, 298.15 K, ±2 kJ/mol):

Bond dissociation enthalpy

substituent: molecule | product | bond dissociation enthalpy (kJ/mol)
- H: C#Cc1cccc(CC)c1 | C#Cc1cccc([CH]C)c1 + [H] | 366.4
- isopropyl: C#Cc1cccc(CCC(C)C)c1 | C#Cc1cccc([CH]CC(C)C)c1 + [H] | 367.5
- benzyl: C#Cc1cccc(CCCc2ccccc2)c1 | C#Cc1cccc([CH]CCc2ccccc2)c1 + [H] | 367.8
- methylsulfonyl: C#Cc1cccc(CCS(C)(=O)=O)c1 | C#Cc1cccc([CH]CS(C)(=O)=O)c1 + [H] | 368.0
- mercapto: C#Cc1cccc(CCS)c1 | C#Cc1cccc([CH]CS)c1 + [H] | 368.5
- methylthio: C#Cc1cccc(CCSC)c1 | C#Cc1cccc([CH]CSC)c1 + [H] | 368.7
- vinyl: C#Cc1cccc(CCC=C)c1 | C#Cc1cccc([CH]CC=C)c1 + [H] | 369.2
- methyl: C#Cc1cccc(CCC)c1 | C#Cc1cccc([CH]CC)c1 + [H] | 369.6
- carbamoyl: C#Cc1cccc(CCC(N)=O)c1 | C#Cc1cccc([CH]CC(N)=O)c1 + [H] | 370.9
- aminomethyl: C#Cc1cccc(CCCN)c1 | C#Cc1cccc([CH]CCN)c1 + [H] | 371.1
- hydroxymethyl: C#Cc1cccc(CCCO)c1 | C#Cc1cccc([CH]CCO)c1 + [H] | 371.5
- acetyl: C#Cc1cccc(CCC(C)=O)c1 | C#Cc1cccc([CH]CC(C)=O)c1 + [H] | 372.3
- phenyl: C#Cc1cccc(CCc2ccccc2)c1 | C#Cc1cccc([CH]Cc2ccccc2)c1 + [H] | 373.8
- acetoxy: C#Cc1cccc(CCOC(C)=O)c1 | C#Cc1cccc([CH]COC(C)=O)c1 + [H] | 374.0
- methoxy: C#Cc1cccc(CCOC)c1 | C#Cc1cccc([CH]COC)c1 + [H] | 374.3
- nitro: C#Cc1cccc(CC[N+](=O)[O-])c1 | C#Cc1cccc([CH]C[N+](=O)[O-])c1 + [H] | 374.7
- amino: C#Cc1cccc(CCN)c1 | C#Cc1cccc([CH]CN)c1 + [H] | 375.1
- ethynyl: C#CCCc1cccc(C#C)c1 | C#CC[CH]c1cccc(C#C)c1 + [H] | 375.1
- fluoro: C#Cc1cccc(CCF)c1 | C#Cc1cccc([CH]CF)c1 + [H] | 376.4
- hydroxy: C#Cc1cccc(CCO)c1 | C#Cc1cccc([CH]CO)c1 + [H] | 376.7

- trimethylsilyl: C[Si](C)(C)C(CC=O)CCCO | C[Si](C)(C)C([CH]C=O)CCCO + [H] | 358.1
- H: O=CCCCCCO | O=C[CH]CCCCO + [H] | 371.1
- methoxymethyl: COCC(CC=O)CCCO | COCC([CH]C=O)CCCO + [H] | 376.2
- methoxy: COC(CC=O)CCCO | COC([CH]C=O)CCCO + [H] | 377.8
- fluoromethyl: O=CCC(CF)CCCO | O=C[CH]C(CF)CCCO + [H] | 383.1
- cyanomethyl: N#CCC(CC=O)CCCO | N#CCC([CH]C=O)CCCO + [H] | 390.6

Proton affinity

substituent: molecule | product | proton affinity (kJ/mol)
- cyano: N#CN1CCN(CO)CC1 | N#CN1CC[NH+](CO)CC1 | 901.0
- nitro: O=[N+]([O-])N1CCN(CO)CC1 | O=[N+]([O-])N1CC[NH+](CO)CC1 | 904.0
- formyl: O=CN1CCN(CO)CC1 | O=CN1CC[NH+](CO)CC1 | 915.9
- chloro: OCN1CCN(Cl)CC1 | OC[NH+]1CCN(Cl)CC1 | 921.5
- ethynyl: C#CN1CCN(CO)CC1 | C#CN1CC[NH+](CO)CC1 | 930.4
- mercapto: OCN1CCN(S)CC1 | OC[NH+]1CCN(S)CC1 | 933.6
- methoxycarbonyl: COC(=O)N1CCN(CO)CC1 | COC(=O)N1CC[NH+](CO)CC1 | 933.7
- acetoxy: CC(=O)ON1CCN(CO)CC1 | CC(=O)ON1CC[NH+](CO)CC1 | 935.9
- carbamoyl: NC(=O)N1CCN(CO)CC1 | NC(=O)N1CC[NH+](CO)CC1 | 938.8
- methylthio: CSN1CCN(CO)CC1 | CSN1CC[NH+](CO)CC1 | 941.3
- amino: NN1CCN(CO)CC1 | NN1CC[NH+](CO)CC1 | 944.2
- phenyl: OCN1CCN(c2ccccc2)CC1 | OC[NH+]1CCN(c2ccccc2)CC1 | 947.3
- H: OCN1CCNCC1 | OC[NH+]1CCNCC1 | 951.6
- acetamido: CC(=O)NN1CCN(CO)CC1 | CC(=O)NN1CC[NH+](CO)CC1 | 952.1
- dimethylamino: CN(C)N1CCN(CO)CC1 | CN(C)N1CC[NH+](CO)CC1 | 953.0
- cyclopropyl: OCN1CCN(C2CC2)CC1 | OC[NH+]1CCN(C2CC2)CC1 | 954.3
- benzyl: OCN1CCN(Cc2ccccc2)CC1 | OC[NH+]1CCN(Cc2ccccc2)CC1 | 956.1
- tert-butyl: CC(C)(C)N1CCN(CO)CC1 | CC(C)(C)N1CC[NH+](CO)CC1 | 961.8
- aminomethyl: NCN1CCN(CO)CC1 | NCN1CC[NH+](CO)CC1 | 964.1
- vinyl: C=CN1CCN(CO)CC1 | C=CN1CC[NH+](CO)CC1 | 968.7